## Geometry, computed (isolated molecules, Å, at the energy minimum)

34
C11H20FOP
H -2.055 1.058 1.593
H 0.424 2.367 3.099
H -2.335 -1.276 1.007
H 1.510 -1.585 -2.903
C -0.169 0.780 -0.524
C 1.426 0.488 -2.467
C -0.559 -1.018 -3.039
H -0.112 -2.093 -1.230
C 0.926 -0.720 -3.226
C -0.276 1.925 3.806
H 1.601 0.141 2.456
C -1.136 0.454 1.590
H 1.143 -0.562 -4.283
F 2.794 0.604 -2.732
H -1.191 2.517 3.824
H 1.899 1.207 -0.535
H 1.564 -0.520 -0.563
H 1.514 -0.456 4.130
H -1.804 -2.111 -1.661
H 0.962 1.398 -2.861
H -1.160 -0.146 -3.317
C 1.246 0.446 -0.963
H -0.588 -1.554 1.031
P -0.678 0.190 3.362
H 0.155 1.946 4.807
H -2.163 0.123 -0.942
C -0.921 -1.470 -1.623
C -1.221 -0.344 -0.641
H 0.997 -1.496 2.810
O -0.117 1.140 0.865
H -0.503 1.660 -1.084
C -1.367 -0.823 0.802
H -0.827 -1.806 -3.743
C 1.025 -0.464 3.156

Structure: CP(C)[C@@H]1C[C@@H]2CCC[C@H](F)C[C@@H]2O1

29
C9H18NP
C -1.464 -0.648 0.052
N 0.898 -0.670 -0.198
C -0.153 -0.549 0.805
H 3.178 0.236 -1.284
H -1.320 1.321 -0.807
H -1.813 0.115 -1.994
H 1.842 1.664 0.356
C 1.448 2.349 -0.395
H 0.513 2.783 -0.046
H -1.533 -1.677 -0.325
H -0.095 0.464 1.225
C -2.478 -0.467 1.167
H -3.477 -0.824 0.926
H -0.206 -2.547 1.583
H 2.905 0.099 -3.038
C -1.193 0.280 -1.115
C 2.886 0.776 -2.184
C 0.310 -0.029 -1.418
H -2.348 -2.217 2.493
H 0.374 -0.735 -2.250
P 1.205 1.488 -1.999
H -2.558 0.590 1.429
H 1.046 -1.653 -0.392
H -1.896 -0.718 3.271
C -0.340 -1.526 1.946
H 0.343 -1.374 2.780
C -1.829 -1.273 2.337
H 3.599 1.577 -2.377
H 2.155 3.164 -0.547

Structure: CP(C)[C@@H]1C[C@@H]2CCC[C@H]2N1

29
C9H18NP
C -0.197 -1.066 -0.747
C 1.144 1.852 1.674
H 2.348 2.924 -1.732
H -2.203 0.851 -0.929
C -0.050 1.262 -0.822
H -0.543 -0.489 1.238
C -2.131 -1.686 0.451
C -1.135 -0.548 0.318
C 0.157 -2.447 -0.232
H -0.781 -1.182 -1.677
H -1.716 1.555 0.610
H -2.861 -1.643 -0.359
C -1.220 -2.946 0.304
H 1.623 0.887 1.505
C -1.416 0.860 -0.174
H 2.850 1.624 -0.620
H 1.812 2.499 2.241
H -1.667 -3.664 -0.382
H -0.232 1.632 -1.837
H 1.307 -0.026 -1.705
H -2.680 -1.682 1.391
N 0.768 0.016 -0.851
H -1.097 -3.455 1.258
C 2.413 2.621 -0.686
H 0.574 -3.114 -0.984
H 0.238 1.712 2.263
P 0.746 2.674 0.082
H 3.064 3.329 -0.175
H 0.882 -2.351 0.578

Structure: CP(C)[C@@H]1C[C@H]2CCC[C@@H]2N1

36
C10H22N3P
H 0.384 1.168 -3.712
C -2.762 -0.526 -2.499
P -1.505 0.781 -2.213
C -0.218 -1.014 1.314
H -0.161 -1.060 -1.398
N 0.618 2.035 -0.316
H 1.456 0.670 -1.693
H -3.441 -0.591 -1.651
C -0.495 0.525 -3.728
H -1.089 0.798 -4.599
H 2.583 -0.389 3.039
H -1.502 0.621 0.777
H -0.172 -0.513 -3.829
C -1.171 -0.331 0.352
H 1.947 3.222 -1.287
H -2.299 -1.501 -2.664
H -1.317 -2.089 2.876
H 0.688 -0.787 4.430
H -2.060 -0.942 0.179
H 0.753 0.782 1.899
H 2.573 0.497 0.319
N 1.828 2.793 -0.375
H 0.825 -2.433 3.855
H -1.190 -0.352 3.114
H 0.087 -1.974 0.881
C 1.801 -0.971 2.552
N 1.724 -0.046 0.207
C 1.049 -0.194 1.485
C -0.653 -1.234 2.758
C -0.432 -0.087 -0.973
C 0.682 -1.403 3.532
H -0.105 2.446 -0.898
C 0.891 0.662 -0.752
H -3.348 -0.259 -3.377
H 1.765 3.533 0.309
H 2.269 -1.839 2.086

Structure: CP(C)[C@@H]1C[C@@H]2CCC[C@H]2N[C@@H]1NN

36
C10H22N3P
N 0.908 3.098 -1.689
H 0.746 3.563 -2.570
H -0.880 -2.066 0.252
H -2.429 -2.594 -1.339
H 0.511 -1.269 -3.588
H 1.069 2.350 0.563
N 0.620 1.707 -1.882
H 1.882 3.233 -1.447
C -0.263 -1.082 2.954
P -1.458 -0.553 -2.295
H -0.640 1.265 1.865
C 0.354 0.817 1.680
C -0.776 -0.989 0.388
H -0.014 0.375 -4.019
N 0.950 1.346 0.467
C -1.769 -2.365 -2.172
C -0.353 -0.624 -3.763
H -0.845 -2.939 -2.068
H -1.332 -0.900 3.085
H -0.905 1.665 -0.513
C 0.049 1.145 -0.675
H 1.480 1.202 -2.077
H 0.704 -0.837 -1.165
H 1.339 -0.693 4.407
H -1.775 -0.594 0.609
C -0.240 -0.343 -0.900
C 1.181 0.929 2.949
H 1.140 -1.105 1.324
H -2.269 -2.676 -3.089
C 0.154 -0.679 1.544
H -0.923 -1.028 -4.600
H 1.166 1.925 3.390
C 0.563 -0.145 3.876
H -0.076 0.311 4.631
H 2.216 0.686 2.705
H -0.086 -2.136 3.161

Structure: CP(C)[C@@H]1C[C@@H]2CCC[C@H]2N[C@H]1NN

36
C10H22N3P
H 0.438 2.124 -0.449
H 0.018 -1.591 -0.750
H -2.841 2.456 -2.262
P -1.399 0.767 -1.313
C -2.106 2.456 -1.457
H 2.125 -2.757 -1.207
N -0.622 -0.397 1.631
C 0.107 1.097 -0.256
C 1.931 -2.383 -0.203
H 0.639 1.222 1.821
C 1.273 0.137 -0.563
C 0.467 -1.303 1.305
C -0.259 0.957 1.235
H -1.099 3.594 0.761
H -2.614 2.715 -0.531
N -1.048 3.194 1.688
H 1.333 -0.984 1.899
H 0.102 1.502 -3.136
C -0.607 0.688 -2.972
H 1.566 0.202 -1.611
H -0.757 -3.053 1.166
H -0.091 3.311 2.014
H 2.145 0.445 0.026
H -0.095 -0.263 -3.114
H -1.342 3.202 -1.689
H 2.877 -2.005 0.192
H 0.951 -4.309 0.167
N -1.377 1.813 1.593
H 0.246 -3.042 2.612
C 0.227 -2.783 1.556
H 2.121 -3.873 1.392
H -1.394 0.755 -3.723
C 1.348 -3.472 0.738
H -1.707 1.519 2.503
C 0.889 -1.274 -0.161
H -1.446 -0.666 1.097

Structure: CP(C)[C@@H]1C[C@H]2CCC[C@@H]2N[C@@H]1NN